Calculated bonds broken and formed (gas phase, 298.15 K, bond dissociation enthalpies in kcal/mol, ±0.6 kcal/mol)

Oc1ncccc1C(F)(F)F + chlorine, ClCl → hydrogen chloride, Cl + Oc1nccc(Cl)c1C(F)(F)F; broken H-C in Oc1ncccc1C(F)(F)F 114.2, Cl-Cl in chlorine, ClCl 57.8; formed H-Cl in hydrogen chloride, Cl 103.0, C-Cl in Oc1nccc(Cl)c1C(F)(F)F 91.9; ΔH 172.0 - 194.9 = -22.9 kcal/mol

Sc1ncccc1-c1ccccc1 + chloromethane, CCl → CSc1ncccc1-c1ccccc1 + hydrogen chloride, Cl; broken S-H in Sc1ncccc1-c1ccccc1 87.0, C-Cl in chloromethane, CCl 83.6; formed S-C in CSc1ncccc1-c1ccccc1 74.5, H-Cl in hydrogen chloride, Cl 103.0; ΔH 170.6 - 177.5 = -6.9 kcal/mol